Calculated positions (Å) and forces (eV/Å, ±0.009), distorted molecules. Atoms in the order of the SMILES, hydrogens last

C=CCC1=CCCC1

Energy above the relaxed shape: 0.280 eV

atom,x (Å),y (Å),z (Å),Fx (eV/Å),Fy (eV/Å),Fz (eV/Å)
C1,1.115,1.468,2.751,0.560,-5.932,-3.279
C2,1.333,1.213,1.413,-0.328,1.160,1.974
C3,1.431,-0.125,0.739,-0.016,0.021,0.278
C4,0.333,-0.322,-0.260,-0.042,0.040,-0.021
C5,0.459,-0.407,-1.588,0.023,-0.008,0.033
C6,-0.873,-0.512,-2.279,-0.011,0.000,-0.019
C7,-1.829,-0.856,-1.121,-0.002,0.022,-0.013
C8,-1.119,-0.356,0.149,-0.010,0.002,0.012
H9,1.046,2.378,3.145,-0.250,3.504,1.462
H10,1.019,0.546,3.386,0.045,1.247,-0.327
H11,1.423,2.079,0.764,0.025,-0.036,-0.144
H12,2.395,-0.212,0.232,-0.014,0.029,0.025
H13,1.386,-0.908,1.501,-0.001,-0.023,0.002
H14,1.403,-0.361,-2.115,-0.003,0.006,-0.001
H15,-0.889,-1.265,-3.067,0.000,0.000,0.004
H16,-1.135,0.441,-2.747,0.006,-0.006,0.008
H17,-1.941,-1.938,-1.065,-0.001,-0.019,0.008
H18,-2.821,-0.427,-1.250,0.004,-0.004,0.004
H19,-1.450,0.646,0.438,0.009,-0.006,-0.007
H20,-1.294,-1.003,1.011,0.004,0.002,-0.001

C[Si](C)(C)/C=N/C(=O)Cc1ccccc1

Energy above the relaxed shape: 8.568 eV

atom,x (Å),y (Å),z (Å),Fx (eV/Å),Fy (eV/Å),Fz (eV/Å)
C1,1.710,-2.770,-1.393,-2.333,-3.775,-8.275
Si2,0.150,-1.899,-1.407,-1.517,1.191,-0.005
C3,-0.956,-2.424,0.021,2.634,4.683,3.505
C4,-0.746,-1.952,-3.075,-5.711,-3.062,3.236
C5,0.403,-0.082,-1.195,1.815,1.752,1.399
N6,1.563,0.433,-0.882,-0.977,-0.962,-1.187
C7,1.780,1.807,-0.722,1.116,-1.965,1.503
O8,1.948,2.546,-1.658,-0.279,0.584,0.692
C9,2.001,2.000,0.867,-18.126,17.511,-11.420
C10,0.428,1.952,1.368,2.620,-3.208,1.477
C11,0.243,0.726,2.137,-12.023,10.186,-2.263
C12,-1.231,0.685,2.672,5.211,-3.076,-0.647
C13,-2.089,1.628,2.301,-5.675,2.392,1.588
C14,-1.860,2.844,1.564,8.149,-9.244,2.330
C15,-0.592,2.940,1.089,2.652,0.705,-1.007
H16,2.287,-2.525,-2.395,-1.005,-0.233,1.942
H17,1.538,-3.932,-1.533,0.186,2.159,0.492
H18,2.301,-2.629,-0.667,4.357,1.136,5.576
H19,-1.793,-1.778,0.194,-0.806,0.252,-0.512
H20,-1.209,-3.355,-0.071,-2.021,-5.440,-0.821
H21,-0.558,-2.434,1.183,0.006,0.279,-2.967
H22,-1.148,-3.116,-3.053,1.309,2.382,-0.689
H23,-1.944,-1.495,-3.001,3.649,-0.646,-0.222
H24,-0.275,-1.706,-3.963,0.825,0.415,-1.611
H25,-0.403,0.650,-1.154,-0.579,-0.178,-0.466
H26,2.576,1.516,1.194,14.114,-12.417,8.639
H27,2.185,3.162,0.833,0.480,-2.225,0.714
H28,0.928,0.145,2.315,6.849,-6.189,1.929
H29,-1.492,-0.234,3.250,-0.115,1.149,-0.409
H30,-3.237,1.597,2.804,3.157,-0.246,-1.463
H31,-2.528,3.437,1.426,-7.646,6.976,-1.666
H32,-0.268,3.824,0.479,-0.317,-0.884,0.608

C=C/C=C(\C(=O)CC)c1ccc(C)cc1

Energy above the relaxed shape: 7.788 eV

atom,x (Å),y (Å),z (Å),Fx (eV/Å),Fy (eV/Å),Fz (eV/Å)
C1,0.567,-1.513,-4.453,4.959,-0.643,1.652
C2,-0.086,-1.341,-3.320,-2.772,0.670,0.181
C3,0.536,-0.896,-1.996,-1.444,-4.947,-14.613
C4,-0.069,-0.617,-1.044,-10.138,4.487,15.279
C5,-1.646,-0.685,-0.820,-0.459,-1.447,-3.203
O6,-2.317,-1.602,-1.308,1.248,0.758,1.032
C7,-2.370,0.502,-0.253,5.305,-2.193,4.361
C8,-3.732,0.497,-0.281,-9.031,-0.815,-3.756
C9,0.555,-0.084,0.225,0.127,-0.708,-1.034
C10,0.205,-0.638,1.445,4.079,3.002,-0.112
C11,1.068,-0.205,2.548,-13.534,-10.653,2.793
C12,1.943,0.610,2.505,11.368,10.541,0.312
C13,2.785,1.137,3.819,-5.504,1.325,-1.743
C14,2.340,1.237,1.246,-4.139,-3.232,-1.455
C15,1.604,0.874,0.067,-1.460,-3.310,11.678
H16,1.729,-1.557,-4.335,-1.899,0.394,-0.474
H17,0.269,-1.959,-5.347,-1.152,-0.108,-1.214
H18,-1.221,-1.395,-3.503,1.685,0.073,1.240
H19,1.460,-0.831,-2.045,8.589,0.605,-0.434
H20,-2.058,0.410,0.869,-0.151,0.653,-1.516
H21,-1.911,1.338,-0.620,1.202,2.370,-0.804
H22,-4.126,0.572,-1.550,0.959,-0.413,3.561
H23,-4.259,-0.468,0.111,1.176,1.629,-0.774
H24,-4.322,1.353,0.160,1.208,-0.738,-0.214
H25,-0.513,-1.361,1.563,-1.566,-1.496,0.282
H26,0.541,-0.649,3.589,2.129,1.177,-2.347
H27,2.090,1.999,4.329,2.341,-0.968,-1.865
H28,3.737,1.290,3.394,1.235,0.652,0.771
H29,2.571,0.466,4.589,0.960,-1.841,0.988
H30,3.100,1.888,1.122,2.398,2.021,0.175
H31,1.800,1.130,-0.790,2.284,3.157,-8.746

COC(=O)[C@@H](Br)CSC

Energy above the relaxed shape: 2.580 eV

atom,x (Å),y (Å),z (Å),Fx (eV/Å),Fy (eV/Å),Fz (eV/Å)
C1,-1.296,-1.617,-2.222,-1.244,0.013,2.822
O2,-0.026,-1.293,-1.621,0.447,1.021,-0.274
C3,0.037,-0.147,-0.886,-7.585,-0.376,-0.874
O4,-1.100,0.472,-0.619,5.870,-2.165,-0.869
C5,1.425,0.114,-0.590,-0.653,3.654,3.337
Br6,1.952,1.396,-1.929,0.490,-0.132,-0.257
C7,1.500,0.847,0.819,-2.334,2.994,-0.147
S8,0.966,-0.114,2.311,0.567,-0.101,-1.889
C9,-0.699,0.520,2.552,0.296,2.477,-1.986
H10,-1.086,-2.507,-2.901,-0.783,1.141,1.391
H11,-1.739,-0.755,-2.712,0.484,0.062,-0.602
H12,-2.023,-1.616,-1.230,1.343,-1.212,-2.730
H13,1.974,-0.762,-0.538,1.230,-1.476,-0.516
H14,2.478,1.276,0.984,0.400,-0.313,0.010
H15,0.751,1.948,0.806,2.057,-3.490,-0.205
H16,-0.449,1.540,2.968,-1.096,-0.836,-0.627
H17,-1.436,0.546,1.627,1.800,-0.213,1.988
H18,-0.986,-0.081,3.345,-1.287,-1.048,1.430

COC1=CCC[C@@H]1CC(=O)O

Energy above the relaxed shape: 4.012 eV

atom,x (Å),y (Å),z (Å),Fx (eV/Å),Fy (eV/Å),Fz (eV/Å)
C1,-3.098,-0.420,-0.345,0.967,2.641,-3.657
O2,-1.759,-0.882,-0.381,-0.170,2.515,2.495
C3,-1.018,0.164,0.225,1.234,-7.297,-3.089
C4,-1.335,1.354,0.411,-0.335,7.763,3.406
C5,0.061,2.065,1.068,-3.326,1.988,-5.908
C6,1.035,1.034,0.698,2.061,4.524,-4.202
C7,0.399,-0.172,0.427,0.293,-3.852,-2.246
C8,1.125,-1.076,-0.677,-6.521,0.261,2.480
C9,2.439,-1.436,-0.457,0.343,-1.971,-1.941
O10,2.984,-1.379,0.558,2.930,0.802,5.004
O11,2.989,-2.040,-1.498,1.938,-0.576,-1.217
H12,-3.570,-1.130,-0.829,-2.704,-4.024,-1.884
H13,-3.290,0.396,-1.163,0.816,-0.584,1.758
H14,-3.663,-0.186,0.500,0.243,0.423,2.080
H15,-2.309,1.904,0.481,1.206,-0.874,-0.444
H16,0.162,3.119,0.457,0.051,-2.487,1.890
H17,-0.067,2.207,2.052,-0.505,0.745,3.500
H18,1.487,1.370,-0.307,-0.307,-0.102,1.251
H19,1.818,0.954,1.323,2.679,-0.233,2.255
H20,0.618,-0.760,1.222,-0.581,-2.187,3.099
H21,0.401,-1.913,-0.819,1.054,0.021,0.126
H22,1.003,-0.560,-1.507,-0.194,2.357,-4.339
H23,3.915,-2.253,-1.211,-1.171,0.147,-0.421

O=C(/C=C\C1CCC1)OCBr

Energy above the relaxed shape: 0.405 eV

atom,x (Å),y (Å),z (Å),Fx (eV/Å),Fy (eV/Å),Fz (eV/Å)
O1,1.757,0.651,0.281,0.385,-2.879,1.443
C2,1.681,-0.470,0.824,-0.980,2.063,-0.950
C3,0.465,-1.302,0.936,-0.666,-0.392,-0.079
C4,-0.777,-0.989,0.492,2.509,2.230,0.044
C5,-1.114,0.339,-0.143,-2.927,-3.141,-0.228
C6,-2.631,0.756,-0.063,0.145,0.160,0.605
C7,-2.506,1.261,-1.499,-0.363,0.224,-0.734
C8,-1.311,0.283,-1.661,0.311,1.070,-0.787
O9,2.700,-1.132,1.447,0.651,1.145,-0.559
C10,3.946,-0.450,1.352,-0.634,0.976,0.393
Br11,4.861,-0.839,-0.279,0.111,-0.069,-0.328
H12,0.614,-2.264,1.414,0.112,0.047,-0.113
H13,-1.537,-1.702,0.588,-1.059,-0.886,0.118
H14,-0.518,1.126,0.108,1.771,1.792,0.832
H15,-3.298,-0.120,0.012,0.347,0.322,-0.044
H16,-2.905,1.491,0.702,0.010,-0.238,-0.071
H17,-3.370,1.117,-2.166,0.302,0.075,0.236
H18,-2.217,2.338,-1.543,0.001,-0.871,0.049
H19,-0.470,0.634,-2.264,-0.055,-0.200,0.048
H20,-1.624,-0.696,-2.008,-0.127,-0.113,0.015
H21,3.827,0.652,1.429,-0.126,-0.875,-0.296
H22,4.561,-0.793,2.151,0.284,-0.440,0.408

CC(=O)NCC(=O)C(=O)Cc1ccc(Cl)cc1

Energy above the relaxed shape: 0.147 eV

atom,x (Å),y (Å),z (Å),Fx (eV/Å),Fy (eV/Å),Fz (eV/Å)
C1,1.656,-2.125,-0.782,0.792,3.144,1.299
C2,1.098,-1.892,0.592,0.068,0.116,0.013
O3,1.453,-0.955,1.299,-0.033,-0.029,0.013
N4,0.138,-2.746,1.019,0.025,-0.013,-0.043
C5,-0.539,-2.479,2.266,-0.030,0.016,-0.016
C6,-0.890,-1.011,2.465,-0.001,-0.025,-0.041
O7,-1.004,-0.523,3.562,-0.006,0.019,0.037
C8,-1.233,-0.196,1.223,-0.006,-0.005,-0.018
O9,-1.875,-0.723,0.342,0.009,0.001,0.014
C10,-0.798,1.254,1.212,0.019,-0.012,0.038
C11,-0.432,1.710,-0.171,-0.031,0.011,-0.003
C12,-1.412,2.090,-1.085,0.050,0.000,-0.043
C13,-1.072,2.472,-2.378,-0.039,0.003,0.033
C14,0.264,2.471,-2.753,0.011,-0.003,-0.007
Cl15,0.697,2.950,-4.361,0.002,0.002,-0.012
C16,1.258,2.094,-1.862,-0.009,-0.013,0.038
C17,0.903,1.712,-0.573,0.018,0.009,-0.041
H18,1.252,-1.358,-1.442,0.016,0.076,0.019
H19,1.425,-3.028,-1.146,-0.860,-3.358,-1.343
H20,2.734,-2.005,-0.746,0.015,0.063,0.021
H21,-0.282,-3.371,0.356,-0.009,0.006,0.011
H22,-1.463,-3.054,2.288,-0.002,-0.004,0.001
H23,0.070,-2.765,3.122,0.018,-0.010,0.027
H24,-1.636,1.833,1.608,0.003,0.006,-0.004
H25,0.032,1.371,1.905,-0.013,0.003,-0.014
H26,-2.452,2.083,-0.791,-0.022,0.001,0.010
H27,-1.831,2.770,-3.087,0.006,-0.005,0.004
H28,2.292,2.102,-2.173,0.004,0.003,-0.002
H29,1.668,1.398,0.124,0.004,-0.003,0.008